Calculated positions (pm), relaxed positions (pm), forces (nN, ±0.014) and work on the way back, half of force times distance (zJ), a distorted molecule. Atoms in the order of the SMILES, hydrogens last

C#C[C@@H]1COC(=O)[C@H]1C(=O)O

atom	x (pm)	y (pm)	z (pm)	x0 (pm)	y0 (pm)	z0 (pm)	Fx (nN)	Fy (nN)	Fz (nN)	work (zJ)
C1	230.1	100.2	171.2	237.2	102.6	176.7	15.126	10.859	11.752	99
C2	148.8	43.4	116.7	156.2	36.5	117.1	-11.593	-9.504	-5.215	-11
C3	58.6	-55.1	55.1	61.1	-43.0	40.8	4.004	8.170	-9.116	120
C4	134.6	-91.8	-77.3	123.0	-101.3	-87.0	-9.030	-15.137	2.461	112
O5	10.3	-120.6	-174.2	13.9	-116.5	-180.0	3.246	-0.655	-2.156	11
C6	-96.1	-44.4	-144.1	-87.7	-36.6	-146.2	22.791	-6.498	12.458	57
O7	-186.0	-19.6	-196.9	-187.9	-25.7	-211.9	-21.788	3.610	-15.823	128
C8	-60.6	10.7	-18.2	-57.5	34.7	-15.7	2.616	7.078	6.237	97
C9	-168.2	29.6	78.7	-177.5	44.8	77.8	-7.462	6.133	-1.477	82
O10	-169.7	44.3	195.4	-165.9	33.6	196.5	2.596	-1.868	3.038	17
O11	-287.2	80.9	15.1	-294.1	70.9	18.6	2.782	-2.674	1.359	6
H12	311.0	156.2	246.5	307.1	160.8	231.5	-4.482	-2.900	-4.588	36
H13	11.2	-128.8	102.1	22.4	-123.3	103.7	-0.798	-5.274	4.168	-16
H14	170.8	-212.7	-77.5	167.9	-198.8	-72.8	-0.612	5.814	0.356	42
H15	199.4	-35.5	-124.6	195.7	-32.8	-130.4	4.544	5.288	-3.033	8
H16	-36.8	123.6	-48.5	-28.5	137.1	-41.5	-0.360	-3.290	1.335	-19
H17	-279.6	33.0	-67.2	-285.2	57.2	-77.5	-1.580	0.847	-1.753	24

Sum of the work: 793 zJ. Energy above the relaxed shape: 802 zJ